# Bond lengths and angles of C=C[C@@H](S/C=C/CO)c1ccc(C#N)cc1 (computed, isolated molecules, atoms numbered as in the SMILES, hydrogens last)

bond,length (Å)
C1=C2,1.332
C2-C3,1.496
C3-S4,1.833
S4-C5,1.749
C5=C6,1.335
C6-C7,1.494
C7-O8,1.421
C3-C9,1.508
C9:C10,1.393
C10:C11,1.387
C11:C12,1.395
C12-C13,1.434
C13#N14,1.158
C12:C15,1.396
C15:C16,1.386
C16:C9,1.396

angle,value (degrees)
C1-C2-C3,123.2
C2-C3-S4,111.1
C2-C3-C9,112.6
S4-C3-C9,107.3
C3-S4-C5,99.5
S4-C5-C6,123.2
C5-C6-C7,122.4
C6-C7-O8,111.8
C3-C9-C10,120.1
C3-C9-C16,120.7
C10-C9-C16,119.2
C9-C10-C11,120.8
C10-C11-C12,119.6
C11-C12-C13,119.9